# Reaction energies, calculated (isolated molecules, 298.15 K, from a machine-learned potential, ±0.04 eV)

reaction	heat of reaction (eV)	Gibbs energy of reaction (eV)
O=C(Nc1ccccc1)n1nnnc1C=CC(O)c1ccccc1 + water (O) -> O=C(Nc1ccccc1)n1nnnc1C(O)CC(O)c1ccccc1	-0.441	0.046
O=C(Nc1ccccc1)n1nnnc1C=CC(O)c1ccccc1 + methane (C) -> CC=Cc1nnnn1C(=O)Nc1ccccc1 + benzyl alcohol (OCc1ccccc1)	0.233	0.028
O=C(Nc1ccccc1F)NC1CCOC2CCNCCC12 + nitric acid (O[N+](=O)[O-]) -> O=C(Nc1cccc([N+](=O)[O-])c1F)NC1CCOC2CCNCCC12 + water (O)	-1.040	-0.991
O=C(Nc1ccccc1F)NC1CCOC2CCNCCC12 + nitric acid (O[N+](=O)[O-]) -> O=C(Nc1cc([N+](=O)[O-])ccc1F)NC1CCOC2CCNCCC12 + water (O)	-1.294	-1.228
O=C(Nc1ccccn1)C1CCC2CCCC2C1 + water (O) -> 2-aminopyridine (Nc1ccccn1) + O=C(O)C1CCC2CCCC2C1	0.108	0.016
O=C(Nc1ccccn1)C1CCC2CCCC2C1 + chlorine (ClCl) -> O=C(Nc1ccccn1)C1CCC2CCC(Cl)C2C1 + hydrogen chloride (Cl)	-1.378	-1.350
O=C(Nc1ccccn1)Nc1c[nH]nn1 + nitric acid (O[N+](=O)[O-]) -> O=C(Nc1ccccn1)Nc1nn[nH]c1[N+](=O)[O-] + water (O)	-0.940	-0.860
O=C(Nc1ccccn1)Nc1c[nH]nn1 + chlorine (ClCl) -> O=C(Nc1cc(Cl)ccn1)Nc1c[nH]nn1 + hydrogen chloride (Cl)	-1.247	-1.216
O=C(Nc1ccccn1)Nc1ncsn1 + water (O) -> Nc1ncsn1 + O=C(O)Nc1ccccn1	0.052	-0.032
O=C(Nc1ccccn1)Nc1ncsn1 + water (O) -> 2-aminopyridine (Nc1ccccn1) + O=C(O)Nc1ncsn1	0.188	0.118
O=C(Nc1ccccn1)c1ccc2ncccc2c1 + nitric acid (O[N+](=O)[O-]) -> O=C(Nc1cccc([N+](=O)[O-])n1)c1ccc2ncccc2c1 + water (O)	-1.248	-1.174
O=C(Nc1ccccn1)c1ccc2ncccc2c1 + methane (C) -> Cc1ccc2ncccc2c1 + O=CNc1ccccn1	0.347	0.212